**Computed bond dissociation enthalpies of NNC1CCCCN1 (isolated molecules, 298.15 K, ±0.5 kcal/mol)**

bond: radicals formed, bond dissociation enthalpy (kcal/mol)
C-N: [NH]N + [CH]1CCCCN1, 64.2
N-N: [NH2] + [NH]C1CCCCN1, 66.0
N-H: N[N]C1CCCCN1 + [H], 79.5
N-H: [NH]NC1CCCCN1 + [H], 81.8
C-H: NNC1CCC[CH]N1 + [H], 91.8
C-H: NN[C]1CCCCN1 + [H], 92.1
N-H: NNC1CCCC[N]1 + [H], 94.1
C-H: NNC1C[CH]CCN1 + [H], 98.6
C-H: NNC1CC[CH]CN1 + [H], 99.5
C-H: NNC1[CH]CCCN1 + [H], 100.0